Computed bonds broken and formed (gas phase, 298.15 K, bond dissociation enthalpies in kcal/mol, ±0.5 kcal/mol):

CC1CCN(Br)C1 + water, O -> methanol, CO + BrN1CCCC1
Broken: C-C in CC1CCN(Br)C1 87.6, O-H in water, O 118.6
Formed: C-O in methanol, CO 91.8, C-H in BrN1CCCC1 98.0
ΔH = 206.2 - 189.8 = 16.4 kcal/mol